## Calculated conformers (gas phase, atoms numbered as in the SMILES, hydrogens last, ±0.1 kcal/mol)

### FC(F)(F)O[C@@H]1N[C@@H]1c1ccc(Cl)cc1

conformer,shape,ΔE (kcal/mol)
1,F1-C2-O5-C6 -179°; C2-O5-C6-N7 165°; N7-C8-C9-C10 -12°,0.00
2,F1-C2-O5-C6 -60°; C2-O5-C6-N7 -91°; N7-C8-C9-C10 172°,0.17
3,F1-C2-O5-C6 -173°; C2-O5-C6-N7 -83°; N7-C8-C9-C10 -8°,0.23
4,F1-C2-O5-C6 -57°; C2-O5-C6-N7 168°; N7-C8-C9-C10 158°,2.23

### CC(=O)OCC(=O)O/N=C/Br

conformer,shape,ΔE (kcal/mol)
1,C1-C2-O4-C5 174°; C2-O4-C5-C6 -76°; O4-C5-C6-O7 0°; C5-C6-O8-N9 2°; C6-O8-N9-C10 -179°,0.00
2,C1-C2-O4-C5 -174°; C2-O4-C5-C6 72°; O4-C5-C6-O7 10°; C5-C6-O8-N9 -174°; C6-O8-N9-C10 -170°,0.55
3,C1-C2-O4-C5 -179°; C2-O4-C5-C6 77°; O4-C5-C6-O7 179°; C5-C6-O8-N9 176°; C6-O8-N9-C10 162°,1.68
4,C1-C2-O4-C5 -180°; C2-O4-C5-C6 179°; O4-C5-C6-O7 0°; C5-C6-O8-N9 0°; C6-O8-N9-C10 180°,2.15

### CC(=O)OCC(=O)O/N=C\Br

conformer,shape,ΔE (kcal/mol)
1,C1-C2-O4-C5 176°; C2-O4-C5-C6 -72°; O4-C5-C6-O7 -9°; C5-C6-O8-N9 176°; C6-O8-N9-C10 176°,0.00
2,C1-C2-O4-C5 175°; C2-O4-C5-C6 -76°; O4-C5-C6-O7 -1°; C5-C6-O8-N9 1°; C6-O8-N9-C10 -178°,0.20
3,C1-C2-O4-C5 177°; C2-O4-C5-C6 -71°; O4-C5-C6-O7 171°; C5-C6-O8-N9 -179°; C6-O8-N9-C10 -176°,0.38
4,C1-C2-O4-C5 178°; C2-O4-C5-C6 -71°; O4-C5-C6-O7 172°; C5-C6-O8-N9 -179°; C6-O8-N9-C10 -172°,0.40
5,C1-C2-O4-C5 180°; C2-O4-C5-C6 180°; O4-C5-C6-O7 -1°; C5-C6-O8-N9 180°; C6-O8-N9-C10 -180°,1.88

### C[S@@](=O)[C@@H]1C[C@H]1/C=C\CN

conformer,shape,ΔE (kcal/mol)
1,C1-S2-C4-C5 -80°; C5-C6-C7-C8 -151°; C7-C8-C9-N10 126°; C8-C9-N10-H22 -66°,0.00
2,C1-S2-C4-C5 -79°; C5-C6-C7-C8 -145°; C7-C8-C9-N10 -128°; C8-C9-N10-H22 66°,0.04
3,C1-S2-C4-C5 -80°; C5-C6-C7-C8 114°; C7-C8-C9-N10 -97°; C8-C9-N10-H22 -51°,0.83
4,C1-S2-C4-C5 -79°; C5-C6-C7-C8 -56°; C7-C8-C9-N10 126°; C8-C9-N10-H22 -66°,1.74
5,C1-S2-C4-C5 -80°; C5-C6-C7-C8 135°; C7-C8-C9-N10 -121°; C8-C9-N10-H22 52°,1.82